Conformers (calculated, isolated molecules, atoms numbered as in the SMILES, hydrogens last, ±0.4 kJ/mol)

C=C/C=C(\CC=C)C(=O)S

conformer,shape,ΔE (kJ/mol)
1,C1-C2-C3-C4 -179°; C3-C4-C5-C6 -95°; C4-C5-C6-C7 120°; C3-C4-C8-O9 175°; C4-C8-S10-H20 178°,0.0
2,C1-C2-C3-C4 179°; C3-C4-C5-C6 90°; C4-C5-C6-C7 -121°; C3-C4-C8-O9 -170°; C4-C8-S10-H20 -179°,0.0
3,C1-C2-C3-C4 -179°; C3-C4-C5-C6 -95°; C4-C5-C6-C7 -111°; C3-C4-C8-O9 -169°; C4-C8-S10-H20 -177°,0.9
4,C1-C2-C3-C4 -179°; C3-C4-C5-C6 -89°; C4-C5-C6-C7 8°; C3-C4-C8-O9 3°; C4-C8-S10-H20 -179°,3.4
5,C1-C2-C3-C4 180°; C3-C4-C5-C6 -88°; C4-C5-C6-C7 -120°; C3-C4-C8-O9 1°; C4-C8-S10-H20 180°,5.1

C=C/C=C(\CC=C)C(=O)SC

conformer,shape,ΔE (kJ/mol)
1,C1-C2-C3-C4 178°; C3-C4-C5-C6 93°; C4-C5-C6-C7 -7°; C3-C4-C8-O9 159°; C4-C8-S10-C11 177°,0.0
2,C1-C2-C3-C4 179°; C3-C4-C5-C6 92°; C4-C5-C6-C7 -120°; C3-C4-C8-O9 -169°; C4-C8-S10-C11 -178°,0.5
3,C1-C2-C3-C4 179°; C3-C4-C5-C6 87°; C4-C5-C6-C7 -8°; C3-C4-C8-O9 -4°; C4-C8-S10-C11 180°,2.5
4,C1-C2-C3-C4 -179°; C3-C4-C5-C6 -87°; C4-C5-C6-C7 123°; C3-C4-C8-O9 1°; C4-C8-S10-C11 -179°,3.6

C=C/C=C(/CC=C)C(=O)c1ccco1

conformer,shape,ΔE (kJ/mol)
1,C1-C2-C3-C4 180°; C3-C4-C5-C6 -116°; C4-C5-C6-C7 -110°; C3-C4-C8-O9 -126°; C4-C8-C10-C11 -173°,0.0
2,C1-C2-C3-C4 179°; C3-C4-C5-C6 -124°; C4-C5-C6-C7 -114°; C3-C4-C8-O9 45°; C4-C8-C10-C11 -170°,1.3
3,C1-C2-C3-C4 179°; C3-C4-C5-C6 117°; C4-C5-C6-C7 -120°; C3-C4-C8-O9 123°; C4-C8-C10-C11 -8°,2.2
4,C1-C2-C3-C4 179°; C3-C4-C5-C6 -29°; C4-C5-C6-C7 120°; C3-C4-C8-O9 43°; C4-C8-C10-C11 -172°,4.2
5,C1-C2-C3-C4 179°; C3-C4-C5-C6 89°; C4-C5-C6-C7 -120°; C3-C4-C8-O9 -133°; C4-C8-C10-C11 -167°,4.3

C=C/C=C(\CC=C)C(=O)c1ccco1

conformer,shape,ΔE (kJ/mol)
1,C1-C2-C3-C4 -177°; C3-C4-C5-C6 -93°; C4-C5-C6-C7 7°; C3-C4-C8-O9 -149°; C4-C8-C10-C11 -167°,0.0
2,C1-C2-C3-C4 -180°; C3-C4-C5-C6 -84°; C4-C5-C6-C7 122°; C3-C4-C8-O9 154°; C4-C8-C10-C11 167°,0.2
3,C1-C2-C3-C4 -178°; C3-C4-C5-C6 -93°; C4-C5-C6-C7 7°; C3-C4-C8-O9 -147°; C4-C8-C10-C11 21°,1.6
4,C1-C2-C3-C4 -179°; C3-C4-C5-C6 -102°; C4-C5-C6-C7 -110°; C3-C4-C8-O9 -151°; C4-C8-C10-C11 -166°,1.6
5,C1-C2-C3-C4 179°; C3-C4-C5-C6 -79°; C4-C5-C6-C7 5°; C3-C4-C8-O9 158°; C4-C8-C10-C11 164°,1.9

C=C/C=C(/CC=C)C(=O)c1ccncc1

conformer,shape,ΔE (kJ/mol)
1,C1-C2-C3-C4 -179°; C3-C4-C5-C6 -114°; C4-C5-C6-C7 -109°; C3-C4-C8-O9 -128°; C4-C8-C10-C11 19°,0.0
2,C1-C2-C3-C4 -179°; C3-C4-C5-C6 10°; C4-C5-C6-C7 -116°; C3-C4-C8-O9 -129°; C4-C8-C10-C11 -165°,1.7
3,C1-C2-C3-C4 180°; C3-C4-C5-C6 17°; C4-C5-C6-C7 -117°; C3-C4-C8-O9 130°; C4-C8-C10-C11 -18°,3.0
4,C1-C2-C3-C4 178°; C3-C4-C5-C6 -111°; C4-C5-C6-C7 11°; C3-C4-C8-O9 51°; C4-C8-C10-C11 -152°,3.4
5,C1-C2-C3-C4 179°; C3-C4-C5-C6 -88°; C4-C5-C6-C7 118°; C3-C4-C8-O9 137°; C4-C8-C10-C11 158°,4.8

C=C/C=C(/CCO)C(=O)C#CC

conformer,shape,ΔE (kJ/mol)
1,C1-C2-C3-C4 180°; C3-C4-C5-C6 -91°; C4-C5-C6-O7 -80°; C5-C6-O7-H21 33°; C3-C4-C8-O9 148°; hydrogen bond O7-H···O9 1.88 Å,0.0
2,C1-C2-C3-C4 179°; C3-C4-C5-C6 94°; C4-C5-C6-O7 -64°; C5-C6-O7-H21 61°; C3-C4-C8-O9 4°,0.5
3,C1-C2-C3-C4 -179°; C3-C4-C5-C6 -101°; C4-C5-C6-O7 65°; C5-C6-O7-H21 -61°; C3-C4-C8-O9 -172°,1.7
4,C1-C2-C3-C4 179°; C3-C4-C5-C6 -94°; C4-C5-C6-O7 67°; C5-C6-O7-H21 -173°; C3-C4-C8-O9 168°,4.5
5,C1-C2-C3-C4 -180°; C3-C4-C5-C6 91°; C4-C5-C6-O7 177°; C5-C6-O7-H21 -65°; C3-C4-C8-O9 13°,5.7